Bond strengths (calculated, gas phase, 298.15 K, some bonds left out, machine-learned potential, ±0.5 kcal/mol)

CSc1nc(N(C)C)co1:

bond: radicals formed, bond dissociation enthalpy (kcal/mol)
- C-S: methyl radical ([CH3]) + CN(C)c1coc([S])n1, 63.6
- C-N: C[N]c1coc(SC)n1 + methyl radical ([CH3]), 68.0
- C-H: [CH2]N(C)c1coc(SC)n1 + hydrogen atom ([H]), 92.3
- C-S: C[S] + CN(C)c1co[c]n1, 93.6
- C-H: [CH2]Sc1nc(N(C)C)co1 + hydrogen atom ([H]), 95.8
- C-N: CSc1n[c]co1 + C[N]C, 103.5
- C-H: CSc1nc(N(C)C)[c]o1 + hydrogen atom ([H]), 111.2

CSc1nc(O)co1:

- C-S: methyl radical ([CH3]) + Oc1coc([S])n1, 64.9
- O-H: CSc1nc([O])co1 + hydrogen atom ([H]), 80.0
- C-S: C[S] + Oc1co[c]n1, 94.0
- C-H: [CH2]Sc1nc(O)co1 + hydrogen atom ([H]), 96.0
- C-O: CSc1n[c]co1 + hydroxyl radical ([OH]), 117.5
- C-H: CSc1nc(O)[c]o1 + hydrogen atom ([H]), 119.1

CSc1nc(S)co1:

- C-S: methyl radical ([CH3]) + [S]c1nc(S)co1, 67.6
- S-H: CSc1nc([S])co1 + hydrogen atom ([H]), 77.9
- C-S: CSc1n[c]co1 + sulfanyl radical ([SH]), 93.4
- C-S: C[S] + Sc1co[c]n1, 94.1
- C-H: CSc1nc(S)[c]o1 + hydrogen atom ([H]), 121.3

Cc1coc(-c2ccccc2)n1:

- C-H: [CH2]c1coc(-c2ccccc2)n1 + hydrogen atom ([H]), 91.1
- C-C: methyl radical ([CH3]) + [c]1coc(-c2ccccc2)n1, 111.6
- C-H: Cc1coc(-c2c[c]ccc2)n1 + hydrogen atom ([H]), 112.9
- C-H: Cc1coc(-c2cc[c]cc2)n1 + hydrogen atom ([H]), 112.9
- C-H: Cc1coc(-c2[c]cccc2)n1 + hydrogen atom ([H]), 113.8
- C-H: Cc1[c]oc(-c2ccccc2)n1 + hydrogen atom ([H]), 121.3
- C-C: Cc1co[c]n1 + phenyl radical ([c]1ccccc1), 127.6

Cc1coc(C(=O)O)n1:

- C-H: [CH2]c1coc(C(=O)O)n1 + hydrogen atom ([H]), 92.1
- C-C: Cc1co[c]n1 + O=[C]O, 108.5
- C-O: Cc1coc([C]=O)n1 + hydroxyl radical ([OH]), 110.1
- O-H: Cc1coc(C([O])=O)n1 + hydrogen atom ([H]), 111.8
- C-C: methyl radical ([CH3]) + O=C(O)c1n[c]co1, 113.0
- C-H: Cc1[c]oc(C(=O)O)n1 + hydrogen atom ([H]), 122.0

Cc1coc(C(C)(C)C)n1:

- C-C: C[C](C)c1nc(C)co1 + methyl radical ([CH3]), 74.6
- C-H: [CH2]c1coc(C(C)(C)C)n1 + hydrogen atom ([H]), 90.7
- C-H: [CH2]C(C)(C)c1nc(C)co1 + hydrogen atom ([H]), 103.0
- C-C: Cc1co[c]n1 + tert-butyl radical (C[C](C)C), 109.6
- C-C: methyl radical ([CH3]) + CC(C)(C)c1n[c]co1, 111.3
- C-H: Cc1[c]oc(C(C)(C)C)n1 + hydrogen atom ([H]), 120.9

Cc1coc(C(C)C)n1:

- C-C: C[CH]c1nc(C)co1 + methyl radical ([CH3]), 75.9
- C-H: C[C](C)c1nc(C)co1 + hydrogen atom ([H]), 84.1
- C-H: [CH2]c1coc(C(C)C)n1 + hydrogen atom ([H]), 90.8
- C-H: [CH2]C(C)c1nc(C)co1 + hydrogen atom ([H]), 102.6
- C-C: Cc1co[c]n1 + isopropyl radical (C[CH]C), 110.5
- C-C: methyl radical ([CH3]) + CC(C)c1n[c]co1, 111.1
- C-H: Cc1[c]oc(C(C)C)n1 + hydrogen atom ([H]), 120.9

Cc1coc(C)n1:

- C-H: [CH2]c1nc(C)co1 + hydrogen atom ([H]), 90.2
- C-H: [CH2]c1coc(C)n1 + hydrogen atom ([H]), 90.8
- C-C: methyl radical ([CH3]) + Cc1n[c]co1, 111.5
- C-C: Cc1co[c]n1 + methyl radical ([CH3]), 113.2
- C-H: Cc1[c]oc(C)n1 + hydrogen atom ([H]), 121.1